Calculated proton affinities of CCOc1ccc(C(F)(F)Cl)cc1C#N (isolated molecules, 298.15 K, from a machine-learned potential, ±3 kJ/mol):

ion formed	atom	proton affinity (kJ/mol)
CCOc1ccc(C(F)(F)Cl)cc1C#[NH+]	N	823.5
CC[OH+]c1ccc(C(F)(F)Cl)cc1C#N	O	752.7